Geometry, computed (gas phase, Å, at the energy minimum)

17
C7H6FNOS
C 1.270 0.964 1.256
C 1.346 -0.381 -0.703
C -0.109 0.849 1.258
H -0.679 1.338 2.036
C -2.243 0.078 0.383
O -2.649 -1.181 -1.424
H -3.451 -1.517 -1.830
H -2.665 0.617 1.222
C 2.032 0.344 0.265
C -0.784 0.117 0.273
C -0.027 -0.508 -0.725
F 2.053 -0.991 -1.672
N -3.155 -0.475 -0.329
H 1.768 1.537 2.026
S 3.777 0.507 0.286
H -0.486 -1.082 -1.510
H 4.003 -0.217 -0.813

Structure: O/N=C\c1ccc(S)c(F)c1